**Bonds broken and formed (calculated, isolated molecules, 298.15 K, bond dissociation enthalpies in kcal/mol, machine-learned potential, ±0.4 kcal/mol)**

BrC1CO1 + Cl -> ClC1(Br)CO1 + [H][H]
Broken: C-H in BrC1CO1 101.6, Cl-H in Cl 103.0
Formed: C-Cl in ClC1(Br)CO1 83.0, H-H in [H][H] 104.1
ΔH = 204.6 - 187.1 = 17.5 kcal/mol

ClC1CCNCC1 + ClCl -> ClC1CCN(Cl)CC1 + Cl
Broken: N-H in ClC1CCNCC1 95.6, Cl-Cl in ClCl 57.8
Formed: N-Cl in ClC1CCN(Cl)CC1 59.0, H-Cl in Cl 103.0
ΔH = 153.4 - 162.0 = -8.6 kcal/mol